Enthalpies of homolysis, calculated (isolated molecules, 298.15 K, from a machine-learned potential, ±0.02 eV)

CC(C)(C)c1ncc(OC(=O)c2ccc(CCO)cc2)cn1

bond: radicals formed; enthalpy of homolysis (eV)
C-C: [CH3] + C[C](C)c1ncc(OC(=O)c2ccc(CCO)cc2)cn1; 3.274
C-C: C[C](C)C + O=C(Oc1cn[c]nc1)c1ccc(CCO)cc1; 4.321
C-O: CC(C)(C)c1nc[c]cn1 + [O]C(=O)c1ccc(CCO)cc1; 4.353
C-O: CC(C)(C)c1ncc([O])cn1 + O=[C]c1ccc(CCO)cc1; 3.355
C-C: CC(C)(C)c1ncc(O[C]=O)cn1 + OCCc1cc[c]cc1; 4.695
C-C: CC(C)(C)c1ncc(OC(=O)c2cc[c]cc2)cn1 + [CH2]CO; 4.524
C-C: [CH2]c1ccc(C(=O)Oc2cnc(C(C)(C)C)nc2)cc1 + [CH2]O; 3.233
C-O: [CH2]Cc1ccc(C(=O)Oc2cnc(C(C)(C)C)nc2)cc1 + [OH]; 4.149
C-H: [CH2]C(C)(C)c1ncc(OC(=O)c2ccc(CCO)cc2)cn1 + [H]; 4.447
C-H: CC(C)(C)c1n[c]c(OC(=O)c2ccc(CCO)cc2)cn1 + [H]; 4.622
C-H: CC(C)(C)c1ncc(OC(=O)c2[c]cc(CCO)cc2)cn1 + [H]; 4.951
C-H: CC(C)(C)c1ncc(OC(=O)c2c[c]c(CCO)cc2)cn1 + [H]; 4.903
C-H: CC(C)(C)c1ncc(OC(=O)c2ccc([CH]CO)cc2)cn1 + [H]; 3.875
C-H: CC(C)(C)c1ncc(OC(=O)c2ccc(C[CH]O)cc2)cn1 + [H]; 4.143
O-H: CC(C)(C)c1ncc(OC(=O)c2ccc(CC[O])cc2)cn1 + [H]; 4.588

CC(C)(C)c1ncccc1CCC1CCC(Oc2cnsn2)C1

C-C: [CH3] + C[C](C)c1ncccc1CCC1CCC(Oc2cnsn2)C1; 3.309
C-C: C[C](C)C + [c]1ncccc1CCC1CCC(Oc2cnsn2)C1; 3.889
C-C: CC(C)(C)c1[c]cccn1 + [CH2]CC1CCC(Oc2cnsn2)C1; 4.206
C-C: [CH2]c1cccnc1C(C)(C)C + [CH2]C1CCC(Oc2cnsn2)C1; 3.352
C-C: [CH2]Cc1cccnc1C(C)(C)C + [CH]1CCC(Oc2cnsn2)C1; 3.776
C-O: CC(C)(C)c1ncccc1CCC1C[CH]CC1 + [O]c1cnsn1; 3.066
C-O: CC(C)(C)c1ncccc1CCC1CCC([O])C1 + [c]1cnsn1; 4.619
C-H: [CH2]C(C)(C)c1ncccc1CCC1CCC(Oc2cnsn2)C1 + [H]; 4.333
C-H: CC(C)(C)c1n[c]ccc1CCC1CCC(Oc2cnsn2)C1 + [H]; 4.610
C-H: CC(C)(C)c1nc[c]cc1CCC1CCC(Oc2cnsn2)C1 + [H]; 4.903
C-H: CC(C)(C)c1ncc[c]c1CCC1CCC(Oc2cnsn2)C1 + [H]; 4.822
C-H: CC(C)(C)c1ncccc1[CH]CC1CCC(Oc2cnsn2)C1 + [H]; 3.862
C-H: CC(C)(C)c1ncccc1C[CH]C1CCC(Oc2cnsn2)C1 + [H]; 4.297
C-H: CC(C)(C)c1ncccc1CC[C]1CCC(Oc2cnsn2)C1 + [H]; 4.134
C-H: CC(C)(C)c1ncccc1CCC1[CH]CC(Oc2cnsn2)C1 + [H]; 4.211
C-H: CC(C)(C)c1ncccc1CCC1C[CH]C(Oc2cnsn2)C1 + [H]; 4.210
C-H: CC(C)(C)c1ncccc1CCC1CC[C](Oc2cnsn2)C1 + [H]; 4.217
C-H: CC(C)(C)c1ncccc1CCC1CCC(Oc2[c]nsn2)C1 + [H]; 4.926
C-H: CC(C)(C)c1ncccc1CCC1[CH]C(Oc2cnsn2)CC1 + [H]; 4.151

CC(C)(C)c1nccn1C=Nc1cccc(OC(F)(F)F)c1

C-C: [CH3] + C[C](C)c1nccn1C=Nc1cccc(OC(F)(F)F)c1; 3.268
C-C: C[C](C)C + FC(F)(F)Oc1cccc(N=Cn2[c]ncc2)c1; 4.514
C-N: CC(C)(C)C1=NC=C[N]1 + [CH]=Nc1cccc(OC(F)(F)F)c1; 3.582
C-N: CC(C)(C)c1nccn1C=[N] + FC(F)(F)Oc1c[c]ccc1; 4.251
C-O: CC(C)(C)c1nccn1C=Nc1c[c]ccc1 + [O]C(F)(F)F; 4.776
C-O: CC(C)(C)c1nccn1C=Nc1cccc([O])c1 + F[C](F)F; 3.526
C-F: CC(C)(C)c1nccn1C=Nc1cccc(O[C](F)F)c1 + [F]; 5.515
C-H: [CH2]C(C)(C)c1nccn1C=Nc1cccc(OC(F)(F)F)c1 + [H]; 4.346
C-H: CC(C)(C)c1n[c]cn1C=Nc1cccc(OC(F)(F)F)c1 + [H]; 5.102
C-H: CC(C)(C)c1nc[c]n1C=Nc1cccc(OC(F)(F)F)c1 + [H]; 5.248
C-H: CC(C)(C)c1nccn1[C]=Nc1cccc(OC(F)(F)F)c1 + [H]; 4.285
C-H: CC(C)(C)c1nccn1C=Nc1[c]ccc(OC(F)(F)F)c1 + [H]; 4.920
C-H: CC(C)(C)c1nccn1C=Nc1c[c]cc(OC(F)(F)F)c1 + [H]; 4.915
C-H: CC(C)(C)c1nccn1C=Nc1cc[c]c(OC(F)(F)F)c1 + [H]; 4.983
C-H: CC(C)(C)c1nccn1C=Nc1[c]c(OC(F)(F)F)ccc1 + [H]; 4.939

CC(C)(C)c1ncn[nH]1

C-C: [CH3] + C[C](C)c1ncn[nH]1; 3.322
C-C: C[C](C)C + [c]1ncn[nH]1; 4.691
C-H: [CH2]C(C)(C)c1ncn[nH]1 + [H]; 4.472
C-H: CC(C)(C)c1n[c]n[nH]1 + [H]; 5.136
N-H: CC(C)(C)C1=NC=N[N]1 + [H]; 4.563

CC(C)(C)c1ncnn1Cc1nn[nH]n1

C-C: [CH3] + C[C](C)c1ncnn1Cc1nn[nH]n1; 3.348
C-C: C[C](C)C + [c]1ncnn1Cc1nn[nH]n1; 4.646
C-N: CC(C)(C)C1=NC=N[N]1 + [CH2]c1nn[nH]n1; 3.438
C-C: [CH2]n1ncnc1C(C)(C)C + [c]1nn[nH]n1; 4.596
C-H: [CH2]C(C)(C)c1ncnn1Cc1nn[nH]n1 + [H]; 4.357
C-H: CC(C)(C)c1n[c]nn1Cc1nn[nH]n1 + [H]; 5.121
C-H: CC(C)(C)c1ncnn1[CH]c1nn[nH]n1 + [H]; 3.884
N-H: CC(C)(C)c1ncnn1CC1=N[N]N=N1 + [H]; 4.837

CC(C)(C)c1ncsn1

C-C: [CH3] + C[C](C)c1ncsn1; 3.323
C-C: C[C](C)C + [c]1ncsn1; 4.538
C-H: [CH2]C(C)(C)c1ncsn1 + [H]; 4.455
C-H: CC(C)(C)c1n[c]sn1 + [H]; 4.859

CC(C)(C)c1nn[nH]c1B(O)O

C-C: [CH3] + C[C](C)c1nn[nH]c1B(O)O; 3.383
C-C: C[C](C)C + OB(O)c1[c]nn[nH]1; 4.500
C-B: CC(C)(C)c1[c][nH]nn1 + O[B]O; 5.480
B-O: CC(C)(C)c1nn[nH]c1[B]O + [OH]; 6.351
C-H: [CH2]C(C)(C)c1nn[nH]c1B(O)O + [H]; 4.442
N-H: CC(C)(C)C1=C(B(O)O)[N]N=N1 + [H]; 4.754
O-H: CC(C)(C)c1nn[nH]c1B([O])O + [H]; 4.981

CC(C)(C)c1nn[nH]c1CCl

C-C: [CH3] + C[C](C)c1nn[nH]c1CCl; 3.355
C-C: C[C](C)C + ClCc1[c]nn[nH]1; 4.673
C-C: CC(C)(C)c1[c][nH]nn1 + [CH2]Cl; 4.645
C-Cl: [CH2]c1[nH]nnc1C(C)(C)C + [Cl]; 3.040
C-H: [CH2]C(C)(C)c1nn[nH]c1CCl + [H]; 4.393
N-H: CC(C)(C)C1=C(CCl)[N]N=N1 + [H]; 4.445
C-H: CC(C)(C)c1nn[nH]c1[CH]Cl + [H]; 3.713